Bond lengths and angles, calculated (isolated molecules, atoms numbered as in the SMILES, hydrogens last)

**C#C[C@@]1(Cl)C[C@@H](/C=N\O)[C@@H]1C(=O)OC**

bond: length (Å)
C1#C2: 1.205
C2-C3: 1.446
C3-Cl4: 1.795
C3-C5: 1.548
C5-C6: 1.549
C6-C7: 1.489
C7=N8: 1.276
N8-O9: 1.404
C6-C10: 1.536
C10-C11: 1.501
C11=O12: 1.204
C11-O13: 1.336
O13-C14: 1.433
C10-C3: 1.558
C1-H15: 1.062
C5-H16: 1.084
C5-H17: 1.089
C6-H18: 1.090
C7-H19: 1.083
O9-H20: 0.960
C10-H21: 1.091
C14-H22: 1.083
C14-H23: 1.087
C14-H24: 1.087

angle: value (degrees)
C1-C2-C3: 177.5
C2-C3-Cl4: 109.7
C2-C3-C5: 118.7
C2-C3-C10: 118.2
Cl4-C3-C5: 110.2
Cl4-C3-C10: 110.6
C5-C3-C10: 87.7
C3-C5-C6: 88.9
C5-C6-C7: 118.7
C5-C6-C10: 88.5
C7-C6-C10: 117.3
C6-C7-N8: 125.7
C7-N8-O9: 110.4
C6-C10-C11: 118.3

**CN[C@@H]1C[C@@](CC2CCCC2)(CN(C)C)[C@@H](Br)C[C@H]1/C=N/O**

bond: length (Å)
C1-N2: 1.456
N2-C3: 1.468
C3-C4: 1.533
C4-C5: 1.541
C5-C6: 1.556
C6-C7: 1.534
C7-C8: 1.535
C8-C9: 1.538
C9-C10: 1.548
C10-C11: 1.530
C5-C12: 1.541
C12-N13: 1.463
N13-C14: 1.454
N13-C15: 1.455
C5-C16: 1.531
C16-Br17: 1.983
C16-C18: 1.521
C18-C19: 1.535
C19-C20: 1.501
C20=N21: 1.271
N21-O22: 1.407
C19-C3: 1.531
C11-C7: 1.532
C1-H23: 1.088
C1-H24: 1.089
C1-H25: 1.098
N2-H26: 1.012
C3-H27: 1.097
C4-H28: 1.093
C4-H29: 1.092
C6-H30: 1.090
C6-H31: 1.096
C7-H32: 1.093
C8-H33: 1.089
C8-H34: 1.094
C9-H35: 1.089
C9-H36: 1.089
C10-H37: 1.089
C10-H38: 1.090
C11-H39: 1.091
C11-H40: 1.095
C12-H41: 1.099
C12-H42: 1.090
C14-H43: 1.090
C14-H44: 1.101
C14-H45: 1.086
C15-H46: 1.087
C15-H47: 1.101
C15-H48: 1.090
C16-H49: 1.085
C18-H50: 1.091
C18-H51: 1.091
C19-H52: 1.098
C20-H53: 1.088
O22-H54: 0.959

angle: value (degrees)
C1-N2-C3: 113.4
N2-C3-C4: 113.8
N2-C3-C19: 107.9
C4-C3-C19: 110.9
C3-C4-C5: 117.8
C4-C5-C6: 109.6
C4-C5-C12: 105.3
C4-C5-C16: 109.5
C6-C5-C12: 110.6
C6-C5-C16: 109.0
C12-C5-C16: 112.8
C5-C6-C7: 119.8
C6-C7-C8: 116.4
C6-C7-C11: 111.5

**CN[C@@H]1C[C@@](CC2CCCC2)(CN(C)C)[C@@H](Br)C[C@H]1/C=N\O**

bond: length (Å)
C1-N2: 1.454
N2-C3: 1.457
C3-C4: 1.533
C4-C5: 1.545
C5-C6: 1.545
C6-C7: 1.530
C7-C8: 1.532
C8-C9: 1.529
C9-C10: 1.546
C10-C11: 1.540
C5-C12: 1.540
C12-N13: 1.464
N13-C14: 1.451
N13-C15: 1.454
C5-C16: 1.533
C16-Br17: 1.970
C16-C18: 1.517
C18-C19: 1.535
C19-C20: 1.497
C20=N21: 1.275
N21-O22: 1.411
C19-C3: 1.523
C11-C7: 1.534
C1-H23: 1.096
C1-H24: 1.088
C1-H25: 1.090
N2-H26: 1.013
C3-H27: 1.091
C4-H28: 1.096
C4-H29: 1.093
C6-H30: 1.094
C6-H31: 1.095
C7-H32: 1.096
C8-H33: 1.094
C8-H34: 1.088
C9-H35: 1.088
C9-H36: 1.091
C10-H37: 1.089
C10-H38: 1.089
C11-H39: 1.093
C11-H40: 1.090
C12-H41: 1.097
C12-H42: 1.092
C14-H43: 1.090
C14-H44: 1.090
C14-H45: 1.101
C15-H46: 1.101
C15-H47: 1.089
C15-H48: 1.090
C16-H49: 1.089
C18-H50: 1.089
C18-H51: 1.089
C19-H52: 1.096
C20-H53: 1.083
O22-H54: 0.959

angle: value (degrees)
C1-N2-C3: 114.6
N2-C3-C4: 113.6
N2-C3-C19: 108.9
C4-C3-C19: 109.7
C3-C4-C5: 117.1
C4-C5-C6: 108.2
C4-C5-C12: 111.2
C4-C5-C16: 107.1
C6-C5-C12: 104.7
C6-C5-C16: 111.3
C12-C5-C16: 114.3
C5-C6-C7: 118.6
C6-C7-C8: 116.9
C6-C7-C11: 111.9